Enthalpies of isomers of C12H18N2Si, computed (isolated molecules, 298.15 K, ±0.03 eV)

isomer	ΔH relative to the lowest isomer listed (eV)
C[Si](C)(C)[C@H](C#N)Cc1ccc(N)cc1	0.000
C[Si](C)(C)C[C@H](C#N)c1ccc(N)cc1	0.099
C[Si](C)(C)c1cc(/N=C/C2CC2)ccn1	1.514